# Geometry and vibrations, calculated (isolated molecules, Å, at the energy minimum)

## FC(F)(F)[C@@H]1CC[C@H](S)C1, C6H9F3S

Frequencies (harmonic, cm-1): 37, 76, 132, 206, 221, 249, 269, 315, 390, 420, 462, 529, 586, 635, 664, 751, 803, 854, 913, 945, 958, 962, 984, 1043, 1090, 1101, 1142, 1203, 1208, 1226, 1244, 1283, 1297, 1306, 1318, 1341, 1349, 1364, 1426, 1492, 1499, 1513, 2692, 3041, 3052, 3065, 3069, 3095, 3119, 3127, 3135
Zero-point energy: 91.8 kcal/mol
Entropy at 298.15 K (vibrations below 60 cm^-1 counted as 60): 410.2 J/(mol K)
Rotational constants (GHz): 2.399, 0.614, 0.563

19
FC(F)(F)[C@@H]1CC[C@H](S)C1
C 0.791 -0.734 -0.076
H -0.370 -0.075 1.640
C -1.553 -0.100 -0.148
F 3.115 -0.359 0.016
C -0.764 0.947 -0.926
C -0.499 -0.720 0.770
H -1.301 1.321 -1.795
F 1.862 0.983 1.145
C 0.526 0.207 -1.278
S -3.040 0.491 0.690
C 1.982 -0.288 0.728
H -1.927 -0.857 -0.842
H 0.379 -0.393 -2.175
H 1.362 0.876 -1.469
H -0.780 -1.706 1.132
H -2.417 1.400 1.451
F 2.154 -1.044 1.821
H 1.030 -1.741 -0.415
H -0.550 1.791 -0.268

## C=C(C)[C@@H](C)F, C5H9F

Frequencies (harmonic, cm-1): 48, 171, 215, 248, 270, 356, 440, 548, 568, 737, 778, 908, 928, 967, 1007, 1068, 1076, 1112, 1154, 1332, 1357, 1365, 1411, 1418, 1460, 1486, 1494, 1505, 1510, 1708, 3044, 3053, 3071, 3110, 3135, 3137, 3141, 3143, 3232
Zero-point energy: 81.1 kcal/mol
Entropy at 298.15 K (vibrations below 60 cm^-1 counted as 60): 346.1 J/(mol K)
Rotational constants (GHz): 4.684, 2.655, 2.472

15
C=C(C)[C@@H](C)F
H 1.527 -0.092 -2.012
H -1.793 -0.035 0.653
C -0.008 0.213 1.825
C -0.126 -0.223 -0.660
H -0.182 -1.768 -2.093
F -0.956 1.755 0.321
H 1.915 0.385 -0.357
H 0.100 -0.846 2.054
C -0.792 0.382 0.543
C -0.663 -1.291 -1.250
C 1.146 0.417 -1.129
H -0.530 0.701 2.645
H -1.594 -1.717 -0.900
H 0.981 0.656 1.732
H 0.976 1.464 -1.373